Computed vibrations (gas phase, harmonic)

CC(=O)[C@@]1(C)CC[C@@H](N)[C@](C(=O)OCN)([Si](C)(C)C)S1, C13H26N2O3SSi

Vibrational wavenumbers, cm⁻¹: 35, 57, 66, 76, 80, 88, 110, 117, 126, 146, 149, 160, 172, 180, 190, 194, 202, 207, 215, 228, 241, 244, 249, 268, 287, 297, 310, 322, 334, 358, 379, 406, 419, 431, 448, 475, 530, 575, 587, 605, 623, 634, 687, 689, 699, 704, 764, 765, 772, 787, 846, 853, 861, 866, 872, 878, 899, 904, 916, 940, 971, 976, 981, 1015, 1038, 1053, 1083, 1104, 1137, 1160, 1168, 1181, 1190, 1254, 1257, 1266, 1287, 1290, 1292, 1297, 1305, 1358, 1367, 1388, 1392, 1408, 1410, 1421, 1426, 1454, 1460, 1463, 1467, 1469, 1470, 1479, 1483, 1489, 1501, 1501, 1505, 1507, 1659, 1674, 1743, 1766, 3020, 3026, 3030, 3030, 3039, 3040, 3049, 3051, 3067, 3098, 3102, 3106, 3109, 3111, 3116, 3118, 3124, 3125, 3128, 3135, 3161, 3163, 3508, 3537, 3596, 3618
Zero-point energy: 10.557 eV
Entropy at 298.15 K (vibrations below 60 cm^-1 counted as 60): 688.5 J/(mol K)
Rotational constants (GHz): 0.387, 0.278, 0.225

CC(=O)[C@@]1(C)CC[C@H](N)[C@@](C(=O)OCN)([Si](C)(C)C)S1, C13H26N2O3SSi

Vibrational wavenumbers, cm⁻¹: 44, 47, 56, 67, 76, 86, 112, 126, 138, 147, 154, 159, 168, 175, 184, 197, 202, 205, 218, 220, 231, 243, 256, 273, 282, 315, 331, 343, 354, 365, 375, 415, 425, 442, 453, 474, 502, 564, 590, 601, 630, 639, 689, 689, 701, 704, 761, 768, 777, 792, 809, 848, 860, 866, 871, 875, 890, 901, 932, 937, 964, 982, 984, 1020, 1030, 1048, 1089, 1111, 1134, 1160, 1176, 1180, 1197, 1240, 1262, 1277, 1280, 1282, 1288, 1291, 1292, 1361, 1375, 1395, 1400, 1400, 1414, 1419, 1427, 1455, 1462, 1463, 1466, 1467, 1472, 1476, 1482, 1482, 1494, 1499, 1503, 1508, 1638, 1669, 1732, 1761, 3024, 3028, 3029, 3031, 3036, 3037, 3048, 3055, 3071, 3100, 3106, 3106, 3107, 3109, 3124, 3128, 3131, 3134, 3140, 3144, 3164, 3171, 3490, 3543, 3579, 3638
Zero-point energy: 10.559 eV
Entropy at 298.15 K (vibrations below 60 cm^-1 counted as 60): 688.9 J/(mol K)
Rotational constants (GHz): 0.400, 0.241, 0.210

CN[C@@H](O)N(O)c1nsc(/C=N/c2ccncc2F)c1C=O, C12H12FN5O3S

Vibrational wavenumbers, cm⁻¹: 20, 24, 37, 46, 68, 82, 95, 104, 114, 159, 165, 175, 197, 205, 212, 239, 273, 281, 323, 344, 358, 372, 384, 422, 457, 466, 468, 511, 522, 547, 570, 592, 603, 620, 640, 672, 716, 744, 746, 761, 801, 817, 852, 857, 886, 901, 932, 988, 995, 1005, 1015, 1039, 1068, 1093, 1106, 1146, 1154, 1179, 1195, 1207, 1231, 1247, 1275, 1288, 1306, 1309, 1355, 1385, 1403, 1430, 1435, 1450, 1457, 1473, 1482, 1510, 1522, 1527, 1531, 1573, 1609, 1640, 1665, 1734, 3009, 3012, 3041, 3104, 3145, 3148, 3186, 3188, 3212, 3566, 3586, 3766
Zero-point energy: 6.718 eV
Entropy at 298.15 K (vibrations below 60 cm^-1 counted as 60): 625.7 J/(mol K)
Rotational constants (GHz): 0.787, 0.103, 0.096

C=CC/N=C/CBr, C5H8BrN

Vibrational wavenumbers, cm⁻¹: 37, 74, 81, 139, 276, 299, 380, 455, 509, 628, 684, 845, 939, 942, 951, 1004, 1023, 1046, 1098, 1162, 1208, 1236, 1256, 1314, 1348, 1391, 1463, 1474, 1490, 1696, 1720, 2993, 3034, 3059, 3106, 3144, 3171, 3191, 3238
Zero-point energy: 3.292 eV
Entropy at 298.15 K (vibrations below 60 cm^-1 counted as 60): 389.3 J/(mol K)
Rotational constants (GHz): 9.343, 0.471, 0.467

O=C(O)c1ccc([N+](=O)[O-])nn1, C5H3N3O4

Vibrational wavenumbers, cm⁻¹: 14, 78, 95, 159, 248, 275, 304, 399, 455, 492, 496, 557, 647, 700, 705, 711, 745, 806, 823, 871, 897, 1026, 1056, 1095, 1151, 1175, 1201, 1271, 1373, 1383, 1414, 1465, 1598, 1615, 1645, 1841, 3228, 3249, 3645
Zero-point energy: 2.536 eV
Entropy at 298.15 K (vibrations below 60 cm^-1 counted as 60): 407.6 J/(mol K)
Rotational constants (GHz): 3.039, 0.506, 0.434

COC(=O)[C@@H]1CC[C@@H]1[Si](C)(C)CCc1ccnnc1, C14H22N2O2Si

Vibrational wavenumbers, cm⁻¹: 12, 22, 31, 46, 55, 65, 93, 115, 123, 131, 149, 156, 168, 180, 188, 202, 210, 224, 235, 275, 326, 331, 335, 377, 381, 413, 509, 558, 589, 624, 651, 670, 678, 698, 728, 746, 756, 775, 781, 800, 813, 824, 845, 864, 882, 898, 928, 945, 949, 955, 989, 991, 1007, 1016, 1018, 1031, 1070, 1071, 1100, 1103, 1152, 1182, 1185, 1191, 1210, 1212, 1219, 1234, 1243, 1256, 1262, 1279, 1287, 1292, 1301, 1309, 1315, 1349, 1405, 1406, 1450, 1462, 1463, 1470, 1476, 1479, 1483, 1495, 1496, 1500, 1505, 1512, 1599, 1635, 1780, 3020, 3024, 3026, 3038, 3043, 3056, 3063, 3070, 3081, 3089, 3091, 3101, 3105, 3106, 3107, 3125, 3143, 3144, 3163, 3179, 3182, 3196
Zero-point energy: 9.296 eV
Entropy at 298.15 K (vibrations below 60 cm^-1 counted as 60): 639.2 J/(mol K)
Rotational constants (GHz): 0.545, 0.204, 0.167